# Calculated geometry (gas phase, Å, at the energy minimum)

51
C17H27N5OS
H -3.371 2.123 -2.855
C -2.068 -0.472 0.466
C 1.081 -0.983 3.413
N 0.904 0.281 3.870
C -0.020 2.155 2.556
C 1.361 -0.553 -1.256
C -0.407 1.133 0.223
S -1.925 0.168 2.046
N -1.691 0.913 -2.683
C 1.852 -2.537 1.881
H 1.065 2.682 0.008
H 0.281 3.087 2.077
H -0.086 1.008 5.642
C -0.693 1.271 1.554
H 1.945 1.264 2.401
H 0.865 -2.980 1.760
H -3.730 0.511 -2.206
H 0.274 2.177 -1.479
H -0.471 -1.686 6.053
H 0.963 -1.098 -0.399
C -1.134 -0.189 -1.875
H -1.748 -1.095 -2.029
H 1.566 -3.048 -3.882
H -2.227 1.339 -4.651
H -0.569 -1.889 -3.583
O 1.732 -1.164 2.259
C 1.836 0.834 -0.827
H 2.456 0.720 0.065
H -0.719 2.418 3.353
C -1.823 0.510 -4.073
N 0.258 -1.845 -2.998
C 0.307 -0.527 -2.355
N 1.430 -2.052 -3.789
H 2.389 -2.534 0.939
H -2.501 -0.352 -4.190
C 1.222 1.508 3.176
H -2.782 -1.252 0.254
H -0.855 0.249 -4.498
H 2.211 -1.118 -1.638
H -2.928 1.725 -1.191
H 1.691 2.196 3.880
H 0.600 0.246 -3.079
C -2.999 1.335 -2.202
C 0.019 -1.186 5.238
H 2.400 -3.090 2.641
H 1.317 -1.662 -4.720
C 0.687 1.815 -0.535
C 0.196 0.152 5.056
N 0.584 -1.902 4.195
C -1.212 0.133 -0.409
H 2.470 1.261 -1.607

Structure: COc1nccn1CCc1scc2c1CCC[C@@H](NN)[C@@H]2N(C)C

51
C17H27N5OS
H -1.774 1.737 -5.608
C 0.241 -1.736 3.977
N -1.720 2.499 -1.807
N -2.373 0.850 -3.160
H -0.842 4.335 -2.160
N 3.546 -2.088 1.919
H 0.693 0.793 -1.903
H -0.414 -0.431 -1.349
H 3.280 -3.047 2.137
H 4.049 -2.112 1.042
C 0.007 0.207 1.436
H -1.526 4.109 -0.546
O -0.789 2.443 -3.924
H -0.553 0.902 3.439
H 2.573 -0.445 -0.717
H 0.526 -2.713 -0.685
H 1.013 -2.515 3.885
H 0.937 4.119 -0.450
H -2.860 1.953 -0.065
H -3.706 -0.065 -1.742
C -2.614 1.722 -1.086
C -1.622 1.908 -3.022
C -0.778 1.747 -5.171
C -1.379 -2.960 2.745
C -0.250 1.106 2.427
C -0.091 -1.289 1.568
N 2.390 -1.279 1.740
C -3.006 0.729 -1.931
C 0.323 2.205 0.285
C 0.429 3.221 -0.807
H -0.331 -1.945 4.880
S -0.074 2.720 1.882
H -0.815 -1.615 0.814
C 1.413 -2.202 -0.298
H -0.084 2.290 -5.803
H 0.734 -0.775 4.111
H -0.716 -3.813 2.538
C 0.326 0.838 0.187
H -1.893 -3.160 3.685
C 1.237 -1.999 1.208
H -0.447 0.721 -5.026
C -0.950 3.631 -1.337
C 0.522 0.081 -1.096
H 1.178 -3.004 1.661
H 1.866 -1.218 -2.130
H 1.022 2.825 -1.631
C 1.672 -0.929 -1.095
H 2.251 -2.887 -0.455
N -0.676 -1.694 2.851
H 2.179 -0.869 2.636
H -2.124 -2.902 1.954

Structure: COc1nccn1CCc1scc2c1CCC[C@@H](NN)[C@H]2N(C)C

20
C8H11N
H -0.553 -0.082 -2.265
C 1.066 1.235 -0.580
C 0.333 0.157 -0.300
C -2.225 -1.098 0.547
H -2.647 -1.100 -1.541
H 2.324 0.505 1.769
H 1.043 1.641 -1.587
H 0.340 -0.256 0.703
N 1.997 1.463 1.760
C 1.947 1.965 0.397
C -0.663 -2.027 -1.232
H 1.069 1.454 2.164
H -2.845 -1.000 2.726
C -0.520 -0.532 -1.283
H -0.150 -2.540 -0.433
C -1.833 -1.164 -0.834
H 1.634 3.010 0.435
H 2.967 1.980 0.007
C -2.550 -1.043 1.708
H -0.735 -2.567 -2.163

Structure: C#C[C@@H]1C[C@@H]1/C=C/CN

20
C8H11N
H 1.373 -0.888 0.508
C -0.050 -2.580 -1.006
H -1.224 -1.303 -2.241
H 1.827 -0.896 -2.008
C 0.717 -0.043 0.333
C 0.168 -3.626 -0.447
H 1.107 0.690 2.241
C 0.837 -0.507 -2.189
C 0.072 -0.015 -0.991
H 0.699 0.002 -3.130
H 0.339 2.958 1.393
C -0.294 2.073 1.301
N -1.178 2.050 2.469
H -1.816 1.267 2.400
C 0.570 0.853 1.314
H -1.741 2.889 2.503
H -0.621 0.791 -1.178
H 0.356 -4.548 0.043
H -0.828 2.160 0.350
C -0.311 -1.329 -1.665

Structure: C#C[C@@H]1C[C@@H]1/C=C\CN

19
C6H6F3NO2S
H 1.252 1.801 -0.747
S -1.482 1.647 -1.692
C 1.284 0.768 -1.089
O 0.220 0.038 -0.472
H 1.153 0.753 -2.170
H -2.218 -1.314 -0.650
F -2.930 0.038 2.587
H 3.417 0.675 -1.022
H 2.629 0.054 0.427
C -1.653 -0.207 2.279
C 2.676 -1.267 -1.191
H -2.943 0.093 0.144
F -1.072 0.986 2.095
O -1.530 -1.008 1.211
C -1.020 0.435 -0.716
C -2.019 -0.457 -0.011
C 2.571 0.092 -0.660
F -1.081 -0.798 3.308
N 2.748 -2.332 -1.632

Structure: N#CCCOC(=S)COC(F)(F)F

29
C7H13F3N2O3S
H -0.197 -2.254 1.814
N -2.803 -1.849 -0.567
C 2.213 1.106 0.273
O -1.117 -3.629 -0.460
H 0.761 -1.733 -0.372
H 1.121 3.588 -0.748
H 0.328 1.731 1.007
C -0.196 -1.259 -0.125
C -0.036 0.221 -0.513
H 0.507 0.328 -1.451
H 2.768 1.453 1.151
O 1.916 3.355 -0.262
H -1.350 -0.922 1.658
F -2.080 1.062 0.383
H 3.222 2.195 -1.100
C -0.352 -1.265 1.391
H 0.501 0.205 2.773
C 0.781 0.798 0.676
S -1.302 -2.326 -1.017
H 1.680 -0.755 1.895
C 0.715 -0.251 1.809
H -3.331 -2.630 -0.206
O -1.107 -2.080 -2.408
N 2.257 2.074 -0.813
F -2.048 0.617 -1.725
H 2.699 0.199 -0.101
C -1.295 1.037 -0.702
H -3.281 -1.329 -1.288
F -0.974 2.315 -0.973

Structure: NS(=O)(=O)[C@@H]1CC[C@@H](CNO)[C@@H]1C(F)(F)F